Enthalpies of isomers, calculated (isolated molecules, 298.15 K, machine-learned potential, ±1.1 kJ/mol):

C15H23NO4S2

isomer: enthalpy above the lowest of these (kJ/mol)
C#C[C@@]1(S(C)(=O)=O)CCSC[C@@H]1C[C@@H]1CCC[C@H]([N+](=O)[O-])C1: 0
C#C[C@@]1(S(C)(=O)=O)CCSC[C@@H]1C[C@H]1CCC[C@H]([N+](=O)[O-])C1: 0
C#C[C@@]1(S(C)(=O)=O)CCSC[C@@H]1C[C@H]1CCC[C@@H]([N+](=O)[O-])C1: 7
C#C[C@@]1(S(C)(=O)=O)CCSC[C@H]1C[C@@H]1CCC[C@@H]([N+](=O)[O-])C1: 16

C10H9NO3

NC(=O)c1cccc(/C=C\C(=O)O)c1: 13
NC(=O)c1cccc(/C=C/C(=O)O)c1: 0

C12H11NO3

O=[N+]([O-])c1ccc([C@H]2C=C[C@H](O)C=C2)cc1: 0
O=[N+]([O-])c1ccc([C@H]2C=C[C@@H](O)C=C2)cc1: 1